# Heats of reaction (computed, gas phase, 298.15 K, ±3 kJ/mol)

reaction: type | heat of reaction (kJ/mol)
- O=C(C=CCCc1ccccc1)CS + hydrogen, [H][H] → OC(C=CCCc1ccccc1)CS: hydrogenation of the C=O bond | -63.7
- O=C(C=CCCc1ccccc1)CS + methane, C → CCC=CC(=O)CS + toluene, Cc1ccccc1: exchange of groups with methane | 12.2
- O=C(C=CCCl)CC1CC1 + hydrogen bromide, Br → O=C(CC(Br)CCl)CC1CC1: addition of hydrogen bromide to the C=C bond | -70.4
- O=C(C=CCCl)CC1CC1 + water, O → O=C(CC1CC1)C(O)CCCl: addition of water to the C=C bond | -51.4
- O=C(C=CCF)CC(F)(F)F + hydrogen cyanide, C#N → N#CC(O)(C=CCF)CC(F)(F)F: addition of hydrogen cyanide to the carbonyl group | -32.7
- O=C(C=CCF)CC(F)(F)F + bromine, BrBr → O=C(CC(F)(F)F)C(Br)C(Br)CF: addition of bromine to the C=C bond | -95.0
- O=C(C=CCF)C[N+](=O)[O-] + hydrogen bromide, Br → O=C(C[N+](=O)[O-])C(Br)CCF: addition of hydrogen bromide to the C=C bond | -57.6
- O=C(C=CCF)C[N+](=O)[O-] + hydroxylamine, NO → O=[N+]([O-])CC(C=CCF)=NO + water, O: oxime formation | -57.8
- O=C(C=CCO)CC1CC1 + methylamine, CN → CN=C(C=CCO)CC1CC1 + water, O: imine formation with methylamine | 0.2
- O=C(C=CCO)CC1CC1 + methane, C → CC=CC(=O)CC1CC1 + methanol, CO: exchange of groups with methane | 18.4
- O=C(C=CCO)CCc1ccccc1 → O=CC=CC(=O)CCc1ccccc1 + hydrogen, [H][H]: loss of hydrogen from the alcohol | 73.1
- O=C(C=CCO)CCc1ccccc1 + hydroxylamine, NO → OCC=CC(CCc1ccccc1)=NO + water, O: oxime formation | -47.3